**Electron affinities of radicals, computed (gas phase, 298.15 K, ±0.018 eV)**

radical: anion, electron affinity (eV)
- [NH]S(=O)(=O)CS: [NH-]S(=O)(=O)CS, 3.510
- NS(=O)(=O)[CH]S: NS(=O)(=O)[CH-]S, 2.199
- NS(=O)(=O)C[S]: NS(=O)(=O)C[S-], 3.076
- [NH]S(=O)(=O)C[SiH3]: [NH-]S(=O)(=O)C[SiH3], 3.352
- NS(=O)(=O)[CH][SiH3]: NS(=O)(=O)[CH-][SiH3], 2.687
- [NH]S(=O)(=O)Cc1ccc(F)cc1: [NH-]S(=O)(=O)Cc1ccc(F)cc1, 3.472
- NS(=O)(=O)[CH]c1ccc(F)cc1: NS(=O)(=O)[CH-]c1ccc(F)cc1, 2.334
- [NH]S(=O)(=O)Cc1ccc([N+](=O)[O-])cc1: [NH-]S(=O)(=O)Cc1ccc([N+](=O)[O-])cc1, 3.755
- NS(=O)(=O)[CH]c1ccc([N+](=O)[O-])cc1: NS(=O)(=O)[CH-]c1ccc([N+](=O)[O-])cc1, 3.000